## Calculated proton affinities of CC(=O)NC1CC([N+](=O)[O-])C(=O)O1 (gas phase, 298.15 K, machine-learned potential, ±0.02 eV)

ion formed	atom	proton affinity (eV)
CC(=[OH+])NC1CC([N+](=O)[O-])C(=O)O1	O	8.929
CC(=O)NC1CC([N+](=O)[O-])C(=[OH+])O1	O	8.722